# Bond dissociation enthalpy by substituent, computed (isolated molecules, 298.15 K, ±2 kJ/mol)

substituent      molecule                       product                                 bond dissociation enthalpy (kJ/mol)
acetoxy          CC(=O)OCCCCC[N+](=O)[O-]       CC(=O)OCCC[CH]C[N+](=O)[O-] + [H]       411
benzyl           O=[N+]([O-])CCCCCCc1ccccc1     O=[N+]([O-])C[CH]CCCCc1ccccc1 + [H]     412
methylsulfonyl   CS(=O)(=O)CCCCC[N+](=O)[O-]    CS(=O)(=O)CCC[CH]C[N+](=O)[O-] + [H]    412
phenyl           O=[N+]([O-])CCCCCc1ccccc1      O=[N+]([O-])C[CH]CCCc1ccccc1 + [H]      413
cyano            N#CCCCCC[N+](=O)[O-]           N#CCCC[CH]C[N+](=O)[O-] + [H]           414
aminomethyl      NCCCCCC[N+](=O)[O-]            NCCCC[CH]C[N+](=O)[O-] + [H]            414
tert-butyl       CC(C)(C)CCCCC[N+](=O)[O-]      CC(C)(C)CCC[CH]C[N+](=O)[O-] + [H]      414
nitro            O=[N+]([O-])CCCCC[N+](=O)[O-]  O=[N+]([O-])C[CH]CCC[N+](=O)[O-] + [H]  415
isopropyl        CC(C)CCCCC[N+](=O)[O-]         CC(C)CCC[CH]C[N+](=O)[O-] + [H]         415
ethynyl          C#CCCCCC[N+](=O)[O-]           C#CCCC[CH]C[N+](=O)[O-] + [H]           415
hydroxymethyl    O=[N+]([O-])CCCCCCO            O=[N+]([O-])C[CH]CCCCO + [H]            416
fluoro           O=[N+]([O-])CCCCCF             O=[N+]([O-])C[CH]CCCF + [H]             416
methoxy          COCCCCC[N+](=O)[O-]            COCCC[CH]C[N+](=O)[O-] + [H]            416
vinyl            C=CCCCCC[N+](=O)[O-]           C=CCCC[CH]C[N+](=O)[O-] + [H]           416
dimethylamino    CN(C)CCCCC[N+](=O)[O-]         CN(C)CCC[CH]C[N+](=O)[O-] + [H]         416
methyl           CCCCCC[N+](=O)[O-]             CCCC[CH]C[N+](=O)[O-] + [H]             416
ethyl            CCCCCCC[N+](=O)[O-]            CCCCC[CH]C[N+](=O)[O-] + [H]            416
cyclopropyl      O=[N+]([O-])CCCCCC1CC1         O=[N+]([O-])C[CH]CCCC1CC1 + [H]         416
amino            NCCCCC[N+](=O)[O-]             NCCC[CH]C[N+](=O)[O-] + [H]             416
methylthio       CSCCCCC[N+](=O)[O-]            CSCCC[CH]C[N+](=O)[O-] + [H]            417
mercapto         O=[N+]([O-])CCCCCS             O=[N+]([O-])C[CH]CCCS + [H]             417
hydroxy          O=[N+]([O-])CCCCCO             O=[N+]([O-])C[CH]CCCO + [H]             417
H                CCCCC[N+](=O)[O-]              CCC[CH]C[N+](=O)[O-] + [H]              417
chloro           O=[N+]([O-])CCCCCCl            O=[N+]([O-])C[CH]CCCCl + [H]            417
methoxycarbonyl  COC(=O)CCCCC[N+](=O)[O-]       COC(=O)CCC[CH]C[N+](=O)[O-] + [H]       417
trifluoromethyl  O=[N+]([O-])CCCCCC(F)(F)F      O=[N+]([O-])C[CH]CCCC(F)(F)F + [H]      417
carbamoyl        NC(=O)CCCCC[N+](=O)[O-]        NC(=O)CCC[CH]C[N+](=O)[O-] + [H]        417
formyl           O=CCCCCC[N+](=O)[O-]           O=CCCC[CH]C[N+](=O)[O-] + [H]           418
acetyl           CC(=O)CCCCC[N+](=O)[O-]        CC(=O)CCC[CH]C[N+](=O)[O-] + [H]        418
bromo            O=[N+]([O-])CCCCCBr            O=[N+]([O-])C[CH]CCCBr + [H]            419
carboxy          O=C(O)CCCCC[N+](=O)[O-]        O=C(O)CCC[CH]C[N+](=O)[O-] + [H]        419